**Calculated geometry (isolated molecules, Å, at the energy minimum)**

16
C7H7NO
N -1.6431 -3.2237 -0.9305
O -1.7829 -0.8916 -0.1896
C 1.2769 2.3144 1.7092
C -1.6948 -2.1173 -0.5834
H 1.8022 -1.6061 -0.4593
C 1.4678 -0.9194 -1.2250
H 0.0259 0.4892 -1.8345
H -0.0165 -0.9210 0.9072
H 2.0631 -0.8447 -2.1225
C -0.8679 1.0617 0.7491
C 0.3655 -0.1923 -1.0634
H 2.1329 2.8117 2.0923
C 0.2997 1.7604 1.2753
H -1.3501 1.6624 -0.0232
C -0.4821 -0.2836 0.1556
H -1.5967 0.8997 1.5428

Structure: C#CC[C@H](C=C)OC#N

27
C8H16O3
C -1.8881 -1.9211 -1.9631
C -1.5630 -1.2895 -0.6153
C -1.2199 -2.3687 0.4050
C -0.1051 0.4896 0.5002
H -2.0178 -3.1086 0.4671
H -1.0239 0.9057 0.9192
H 0.4612 -0.8105 -1.1206
H -2.1718 -1.1664 -2.6969
H 2.9032 2.0210 -0.3874
O 2.8199 0.1539 0.5053
H -1.0690 -1.9579 1.4020
C 2.2320 1.1634 -0.2869
H -2.7069 -2.6350 -1.8763
H -0.6992 0.4334 -1.5614
C 1.1006 2.3713 1.5584
H 2.9877 0.5555 1.3641
H -2.4497 -0.7509 -0.2645
O 2.0637 2.2518 2.2792
C -0.4291 -0.2780 -0.7742
C 0.8880 1.6376 0.2614
O 0.0725 3.1798 1.8719
H 2.0875 0.7375 -1.2773
H 0.3212 -0.1832 1.2442
H -1.0185 -2.4557 -2.3504
H 0.4451 2.3419 -0.4477
H 0.2829 3.5692 2.7304
H -0.3037 -2.8864 0.1134

Structure: CC(C)CC[C@H](CO)C(=O)O

16
C4H9ClN2
C 1.1427 0.6045 -0.7253
H -0.8126 0.4060 -1.6337
H 1.0032 -1.4036 -0.9911
H 1.6425 0.7308 -1.6848
N 1.3195 -0.7673 -0.2690
Cl -2.6423 1.2805 0.2937
H 1.0090 -0.4176 1.7489
H -1.4349 -0.7161 1.7675
H -1.4131 -1.2222 0.0648
C -0.3211 1.0112 -0.8594
C -0.9145 -0.5975 0.8187
C 0.5513 -0.9984 0.9466
H 1.6294 1.2638 -0.0051
H 0.6159 -2.0513 1.2178
N -0.9639 0.8156 0.4409
H -0.4111 2.0616 -1.1305

Structure: ClN1CCNCC1

20
C6H8F3NS2
H 3.1210 -0.1929 -0.2224
C -0.7642 -0.3329 1.6894
S -1.4821 -1.8227 -0.4634
F 0.1154 0.4197 2.3658
H 1.7748 1.5890 -0.9620
S 1.4151 -1.6205 0.6781
H -1.5151 1.3039 -0.5126
C 0.1648 0.1850 -0.7071
H -2.9228 -0.1318 -1.5454
C -0.1975 -0.8724 0.3675
C 2.2844 0.0004 0.4442
C -1.8647 -0.3643 -1.6079
N -1.0467 0.7652 -1.2287
H 0.9545 1.7240 0.5928
F -1.8462 0.4442 1.5004
H 2.6667 0.3320 1.4046
F -1.1279 -1.3264 2.4933
C 1.3000 1.0235 -0.1635
H -1.6099 -0.6975 -2.6099
H 0.5805 -0.4255 -1.5133

Structure: FC(F)(F)[C@]12SCC[C@@H]1NCS2

13
C5H4N2OS
C 0.6179 -0.2658 -2.2044
N 3.4179 -0.1723 -0.0144
C 2.3276 -0.1593 -0.4044
S -1.0711 -0.1948 -2.3107
N -1.3281 -0.0096 -0.6912
C -1.2789 0.2740 1.9630
H 1.2593 -0.3902 -3.0609
C -0.1746 0.0010 -0.0718
H -0.9924 0.3884 3.0014
H -1.8941 -0.6125 1.8276
O -0.0500 0.1382 1.2438
H -1.8250 1.1471 1.6142
C 0.9915 -0.1442 -0.8922

Structure: COc1nscc1C#N